## Vibrations (calculated, gas phase, harmonic)

### CCOc1cccc(C(=O)CC[C@@](C)(CO)[C@@H]2[C@H](F)C[C@H]2C#N)c1, C19H24FNO3

Vibrational wavenumbers, cm⁻¹: 15, 19, 23, 47, 59, 70, 83, 92, 109, 111, 139, 152, 171, 173, 188, 200, 217, 239, 241, 258, 268, 278, 297, 321, 335, 340, 388, 393, 416, 422, 453, 485, 496, 524, 526, 532, 562, 584, 612, 619, 666, 699, 708, 741, 772, 796, 821, 841, 856, 866, 902, 910, 919, 930, 938, 958, 973, 981, 997, 1002, 1010, 1012, 1025, 1032, 1055, 1092, 1095, 1101, 1108, 1116, 1150, 1152, 1159, 1186, 1189, 1193, 1201, 1227, 1230, 1247, 1256, 1274, 1286, 1292, 1306, 1312, 1327, 1336, 1351, 1355, 1379, 1387, 1393, 1404, 1409, 1414, 1419, 1430, 1433, 1452, 1474, 1477, 1478, 1494, 1502, 1508, 1510, 1512, 1522, 1533, 1630, 1655, 1723, 2283, 3014, 3025, 3028, 3040, 3053, 3054, 3058, 3068, 3076, 3078, 3089, 3091, 3102, 3106, 3124, 3135, 3142, 3148, 3162, 3191, 3204, 3219, 3223, 3808
Zero-point energy: 251.7 kcal/mol
Entropy at 298.15 K (vibrations below 60 cm^-1 counted as 60): 687.7 J/(mol K)
Rotational constants (GHz): 0.392, 0.117, 0.097

### CCOc1cccc(C(=O)N[C@@H]2CCNC2)c1S(N)(=O)=O, C13H19N3O4S

Vibrational wavenumbers, cm⁻¹: 20, 23, 31, 51, 58, 84, 93, 108, 126, 180, 185, 194, 216, 229, 238, 264, 276, 285, 325, 344, 375, 384, 413, 456, 466, 482, 494, 528, 559, 574, 608, 616, 627, 649, 695, 722, 748, 758, 770, 798, 813, 823, 830, 880, 889, 896, 901, 931, 942, 959, 971, 990, 1018, 1028, 1069, 1099, 1107, 1115, 1127, 1135, 1139, 1145, 1185, 1197, 1209, 1218, 1222, 1241, 1258, 1276, 1288, 1305, 1309, 1315, 1325, 1332, 1382, 1398, 1405, 1418, 1426, 1438, 1464, 1494, 1497, 1500, 1512, 1514, 1533, 1534, 1554, 1594, 1623, 1632, 1710, 2962, 2976, 3046, 3049, 3076, 3099, 3118, 3126, 3130, 3131, 3143, 3149, 3190, 3206, 3224, 3435, 3550, 3596, 3607
Zero-point energy: 205.8 kcal/mol
Entropy at 298.15 K (vibrations below 60 cm^-1 counted as 60): 614.6 J/(mol K)
Rotational constants (GHz): 0.548, 0.172, 0.155